Calculated proton affinities (isolated molecules, 298.15 K, ±2 kJ/mol)

C#CC1CC(SC)OC1=O

ion formed: atom, proton affinity (kJ/mol)
- C#CC1CC(SC)OC1=[OH+]: O, 841
- C#CC1CC([SH+]C)OC1=O: S, 800

C=CC=NC1CO1

- C=CC=[NH+]C1CO1: N, 914

C=CC(CC(C=C)c1ccncc1)C(=C)C

- C=CC(CC(C=C)c1cc[nH+]cc1)C(=C)C: N, 960

CN(C[N+](=O)[O-])C(=O)CO

- CN(C[N+](=O)[O-])C(=[OH+])CO: O, 859